**Conformers (computed, isolated molecules, atoms numbered as in the SMILES, hydrogens last, ±0.1 kcal/mol)**

CCO[C@H]1CCCC[C@H]1O[C@H]1OCC[C@@H]2CCC[C@@H]21:

conformer: shape | energy above the lowest (kcal/mol)
1: C1-C2-O3-C4 -169°; C2-O3-C4-C5 178°; C8-C9-O10-C11 -72°; C9-O10-C11-O12 90°; O3 on C4 equatorial; O10 on C9 axial; O10 on C11 axial; C16 on C15 equatorial; C18 on C19 axial | 0.00
2: C1-C2-O3-C4 -172°; C2-O3-C4-C5 174°; C8-C9-O10-C11 -54°; C9-O10-C11-O12 178°; O3 on C4 equatorial; O10 on C9 axial; O10 on C11 axial; C16 on C15 equatorial; C18 on C19 axial | 3.07
3: C1-C2-O3-C4 85°; C2-O3-C4-C5 85°; C8-C9-O10-C11 -138°; C9-O10-C11-O12 76° | 3.60
4: C1-C2-O3-C4 -169°; C2-O3-C4-C5 166°; C8-C9-O10-C11 -96°; C9-O10-C11-O12 67° | 4.58
5: C1-C2-O3-C4 -173°; C2-O3-C4-C5 -39°; C8-C9-O10-C11 -73°; C9-O10-C11-O12 90° | 5.25

CCO[C@H]1CCCC[C@H]1S:

1: C1-C2-O3-C4 -177°; C2-O3-C4-C5 87°; C8-C9-S10-H26 69°; O3 on C4 axial; S10 on C9 equatorial | 0.00
2: C1-C2-O3-C4 -171°; C2-O3-C4-C5 170°; C8-C9-S10-H26 157°; O3 on C4 equatorial; S10 on C9 axial | 0.69
3: C1-C2-O3-C4 -173°; C2-O3-C4-C5 172°; C8-C9-S10-H26 -48°; O3 on C4 equatorial; S10 on C9 axial | 1.65
4: C1-C2-O3-C4 -75°; C2-O3-C4-C5 121°; C8-C9-S10-H26 -164°; O3 on C4 axial; S10 on C9 equatorial | 3.03
5: C1-C2-O3-C4 -61°; C2-O3-C4-C5 179°; C8-C9-S10-H26 -49°; O3 on C4 equatorial; S10 on C9 axial | 3.09

CCO[C@H]1CCCC[C@@H]1S:

1: C1-C2-O3-C4 -179°; C2-O3-C4-C5 84°; C8-C9-S10-H26 -176°; O3 on C4 equatorial; S10 on C9 equatorial | 0.00
2: C1-C2-O3-C4 -71°; C2-O3-C4-C5 111°; C8-C9-S10-H26 180°; O3 on C4 equatorial; S10 on C9 equatorial | 1.23
3: C1-C2-O3-C4 179°; C2-O3-C4-C5 -65°; C8-C9-S10-H26 -154°; O3 on C4 equatorial; S10 on C9 equatorial | 2.06
4: C1-C2-O3-C4 85°; C2-O3-C4-C5 88°; C8-C9-S10-H26 31°; O3 on C4 equatorial; S10 on C9 equatorial | 2.23
5: C1-C2-O3-C4 179°; C2-O3-C4-C5 155°; C8-C9-S10-H26 70°; O3 on C4 axial; S10 on C9 axial | 2.29